Calculated conformers of C(=C(\c1ccccc1)C1CC1)/c1ccccc1 (isolated molecules, atoms numbered as in the SMILES, hydrogens last, ±0.1 kcal/mol)

| conformer | shape | energy above the lowest (kcal/mol) |
| --- | --- | --- |
| 1 | C1-C2-C3-C4 -147°; C1-C2-C9-C10 -55°; C2-C1-C12-C13 -32° | 0.00 |
| 2 | C1-C2-C3-C4 118°; C1-C2-C9-C10 -174°; C2-C1-C12-C13 -37° | 0.17 |
| 3 | C1-C2-C3-C4 -45°; C1-C2-C9-C10 155°; C2-C1-C12-C13 174° | 0.72 |